# Geometry, computed (gas phase, Å, at the energy minimum)

22
C6H12N4
H 1.737 0.231 -1.671
H 1.786 2.000 0.218
C 0.067 1.085 0.952
C -0.107 -0.418 -0.561
H 0.368 1.439 3.018
H 0.391 -1.187 -3.025
N 0.524 3.225 1.975
H -0.042 3.805 1.369
N -0.694 -1.463 -1.268
C -1.276 -2.501 -0.435
H -0.507 -3.102 0.071
H 0.603 3.713 2.856
H -1.186 1.969 2.393
H -0.413 -2.749 -2.868
H -1.910 -2.045 0.317
N 1.107 1.267 0.114
H 1.073 -2.425 -1.948
C 1.027 0.297 -0.869
N -0.694 0.078 0.580
H -1.876 -3.158 -1.062
C 0.139 -1.984 -2.327
C -0.118 1.925 2.171
SMILES: CN(C)c1c[nH]c(CN)n1

30
C12H15N3
H 3.754 -0.723 -3.566
C 3.133 0.011 -3.073
H -3.101 0.804 2.975
N -0.218 -0.716 -0.351
H 1.409 2.857 -3.697
C -1.386 -1.223 0.194
H 3.278 -0.941 -1.152
H 0.926 2.627 -1.288
C 1.735 0.664 0.403
C -2.512 0.003 3.441
H -1.562 0.414 3.765
H -3.055 -0.375 4.305
N -2.269 -1.097 2.522
C -3.481 -1.727 2.054
C 1.816 2.022 -3.145
H -4.056 -1.080 1.376
H 2.517 0.087 0.901
C 0.420 -0.020 0.616
C -1.364 -0.809 1.505
N -0.242 -0.054 1.753
C 2.609 1.079 -3.792
H 1.691 1.632 0.900
H -2.082 -1.803 -0.379
H 0.085 -0.796 -1.305
C 2.070 0.827 -1.055
C 1.547 1.894 -1.787
H 2.820 1.179 -4.847
C 2.863 -0.112 -1.712
H -3.238 -2.650 1.529
H -4.106 -1.976 2.909
SMILES: CN(C)c1c[nH]c(Cc2ccccc2)n1

23
C6H11N3O2S
H -1.544 -0.034 -3.386
C 1.984 -1.455 1.357
C -0.581 0.439 -3.551
C -0.041 -0.297 0.813
H 2.210 -1.460 0.297
N 0.383 0.003 -0.454
H -2.057 1.993 -0.074
O -1.574 2.582 -2.425
H 2.542 -0.639 1.831
O 0.894 2.354 -2.629
S -0.390 1.768 -2.414
H 0.432 -0.456 3.486
H 0.588 -2.223 3.406
N 0.549 -1.313 1.545
H -0.527 0.881 -4.544
C 0.135 -1.357 2.930
C -0.426 0.956 -0.862
H 0.237 -0.258 -3.393
H -0.947 -1.463 2.991
H -1.702 0.584 2.057
N -1.352 1.288 0.059
H 2.300 -2.399 1.796
C -1.113 0.507 1.164
SMILES: CN(C)c1c[nH]c(S(C)(=O)=O)n1